Calculated deprotonation enthalpies (isolated molecules, 298.15 K, from a machine-learned potential, ±0.5 kcal/mol)

C#CCCSSC:

| ion formed | atom | deprotonation enthalpy (kcal/mol) |
| --- | --- | --- |
| [C-]#CCCSSC | C | 374.5 |

O=C(Nc1cccc2ocnc12)NC1CCNCN1:

| ion formed | atom | deprotonation enthalpy (kcal/mol) |
| --- | --- | --- |
| O=C([N-]c1cccc2ocnc12)NC1CCNCN1 | N | 344.9 |
| O=C([N-]C1CCNCN1)Nc1cccc2ocnc12 | N | 345.1 |
| O=C(Nc1cccc2ocnc12)NC1CCNC[N-]1 | N | 371.3 |
| O=C(Nc1cccc2ocnc12)NC1CC[N-]CN1 | N | 377.3 |

C#CCc1ccc(C)cc1:

| ion formed | atom | deprotonation enthalpy (kcal/mol) |
| --- | --- | --- |
| [C-]#CCc1ccc(C)cc1 | C | 379.0 |

Cc1cccc2cc([N+](=O)[O-])[nH]c12:

| ion formed | atom | deprotonation enthalpy (kcal/mol) |
| --- | --- | --- |
| Cc1cccc2cc([N+](=O)[O-])[n-]c12 | N | 332.5 |

Oc1cc2ccc(C(F)(F)F)cc2o1:

| ion formed | atom | deprotonation enthalpy (kcal/mol) |
| --- | --- | --- |
| [O-]c1cc2ccc(C(F)(F)F)cc2o1 | O | 318.8 |

C#CC1CCCC1C(N)=O:

| ion formed | atom | deprotonation enthalpy (kcal/mol) |
| --- | --- | --- |
| C#CC1CCCC1C([NH-])=O | N | 356.4 |
| [C-]#CC1CCCC1C(N)=O | C | 366.1 |
| C#CC1CCC[C-]1C(N)=O | C | 371.0 |